Computed proton affinities (gas phase, 298.15 K, from a machine-learned potential, ±2 kJ/mol):

CCc1ccnc(OC(C)=O)n1:

ion formed	atom	proton affinity (kJ/mol)
CCc1cc[nH+]c(OC(C)=O)n1	N	931.7
CCc1ccnc(OC(C)=O)[nH+]1	N	931.5

c1ccc(-c2cccnc2C2CC2)cc1:

ion formed	atom	proton affinity (kJ/mol)
c1ccc(-c2ccc[nH+]c2C2CC2)cc1	N	962.9

CNC(=O)c1cccc(C(C)=O)c1:

ion formed	atom	proton affinity (kJ/mol)
CNC(=[OH+])c1cccc(C(C)=O)c1	O	903.4
CNC(=O)c1cccc(C(C)=[OH+])c1	O	856.7

O=CC1CC(C2CC2)OC1=O:

ion formed	atom	proton affinity (kJ/mol)
O=CC1CC(C2CC2)OC1=[OH+]	O	853.8
O=CC1CC(C2CC2)[OH+]C1=O	O	765.4

ON=CCF:

ion formed	atom	proton affinity (kJ/mol)
O[NH+]=CCF	N	822.4
[OH2+]N=CCF	O	733.9